**Conformers of N#Cn1nc(C(=O)OC=O)cc1CO, calculated (gas phase, atoms numbered as in the SMILES, hydrogens last, from a machine-learned potential, ±0.004 eV)**

{"conformer": "1", "shape": "N4-C5-C6-O7 -179°; C5-C6-O8-C9 -180°; C6-O8-C9-O10 -180°; C11-C12-C13-O14 -11°; C12-C13-O14-H19 -71°", "delta_e_ev": 0.000}
{"conformer": "2", "shape": "N4-C5-C6-O7 180°; C5-C6-O8-C9 179°; C6-O8-C9-O10 180°; C11-C12-C13-O14 0°; C12-C13-O14-H19 -179°", "delta_e_ev": 0.000}
{"conformer": "3", "shape": "N4-C5-C6-O7 -1°; C5-C6-O8-C9 180°; C6-O8-C9-O10 180°; C11-C12-C13-O14 107°; C12-C13-O14-H19 -64°", "delta_e_ev": 0.002}
{"conformer": "4", "shape": "N4-C5-C6-O7 0°; C5-C6-O8-C9 179°; C6-O8-C9-O10 179°; C11-C12-C13-O14 -110°; C12-C13-O14-H19 -158°", "delta_e_ev": 0.004}
{"conformer": "5", "shape": "N4-C5-C6-O7 168°; C5-C6-O8-C9 -66°; C6-O8-C9-O10 -10°; C11-C12-C13-O14 -108°; C12-C13-O14-H19 61°", "delta_e_ev": 0.055}